# Conformers, computed (gas phase, atoms numbered as in the SMILES, hydrogens last, ±0.4 kJ/mol)

## C=C/C=C(/C(=O)[Si](C)(C)C)C(C)(C)C

conformer: shape | energy above the lowest (kJ/mol)
1: C1-C2-C3-C4 178°; C3-C4-C5-O6 157°; C4-C5-Si7-C8 -39°; C3-C4-C11-C12 -108° | 0.0
2: C1-C2-C3-C4 179°; C3-C4-C5-O6 -135°; C4-C5-Si7-C8 30°; C3-C4-C11-C12 73° | 2.1
3: C1-C2-C3-C4 178°; C3-C4-C5-O6 -130°; C4-C5-Si7-C8 -154°; C3-C4-C11-C12 -169° | 3.5

## C=C/C=C(\C(=O)[Si](C)(C)C)C(C)(C)C

1: C1-C2-C3-C4 -178°; C3-C4-C5-O6 -114°; C4-C5-Si7-C8 -125°; C3-C4-C11-C12 108° | 0.0
2: C1-C2-C3-C4 -37°; C3-C4-C5-O6 122°; C4-C5-Si7-C8 6°; C3-C4-C11-C12 -108° | 4.8
3: C1-C2-C3-C4 -180°; C3-C4-C5-O6 -106°; C4-C5-Si7-C8 -174°; C3-C4-C11-C12 -60° | 12.6

## Cl/C(=C/c1nn[nH]n1)COc1cccnc1

1: C2-C3-C4-N5 -1°; Cl1-C2-C9-O10 -50°; C2-C9-O10-C11 -68°; C9-O10-C11-C12 -18° | 0.0
2: C2-C3-C4-N5 5°; Cl1-C2-C9-O10 -49°; C2-C9-O10-C11 -68°; C9-O10-C11-C12 165° | 0.1
3: C2-C3-C4-N5 7°; Cl1-C2-C9-O10 -50°; C2-C9-O10-C11 -66°; C9-O10-C11-C12 161° | 0.2
4: C2-C3-C4-N5 -177°; Cl1-C2-C9-O10 -49°; C2-C9-O10-C11 -69°; C9-O10-C11-C12 168° | 2.9

## Cl/C(=C\c1nn[nH]n1)COc1cccnc1

1: C2-C3-C4-N5 177°; Cl1-C2-C9-O10 174°; C2-C9-O10-C11 -82°; C9-O10-C11-C12 9° | 0.0
2: C2-C3-C4-N5 176°; Cl1-C2-C9-O10 174°; C2-C9-O10-C11 -82°; C9-O10-C11-C12 -172° | 0.4
3: C2-C3-C4-N5 2°; Cl1-C2-C9-O10 -173°; C2-C9-O10-C11 81°; C9-O10-C11-C12 -7° | 1.0
4: C2-C3-C4-N5 -179°; Cl1-C2-C9-O10 180°; C2-C9-O10-C11 -180°; C9-O10-C11-C12 0° | 2.0
5: C2-C3-C4-N5 -3°; Cl1-C2-C9-O10 175°; C2-C9-O10-C11 -83°; C9-O10-C11-C12 -171° | 2.1

## CCOc1nnncc1[C@H](OC)[C@@]12CCC[C@H]1CCCN2

1: C1-C2-O3-C4 -180°; C2-O3-C4-N5 -1°; C8-C9-C10-O11 31°; C9-C10-O11-C12 75°; C9-C10-C13-C14 56°; C10 on C13 axial; C14 on C13 equatorial; C16 on C17 equatorial | 0.0
2: C1-C2-O3-C4 -177°; C2-O3-C4-N5 -2°; C8-C9-C10-O11 -143°; C9-C10-O11-C12 64°; C9-C10-C13-C14 62°; C10 on C13 axial; C14 on C13 equatorial; C16 on C17 equatorial | 8.3
3: C1-C2-O3-C4 178°; C2-O3-C4-N5 3°; C8-C9-C10-O11 32°; C9-C10-O11-C12 76°; C9-C10-C13-C14 77° | 10.6
4: C1-C2-O3-C4 -79°; C2-O3-C4-N5 -6°; C8-C9-C10-O11 -113°; C9-C10-O11-C12 73°; C9-C10-C13-C14 103°; C10 on C13 axial; C14 on C13 equatorial; C16 on C17 equatorial | 11.7
5: C1-C2-O3-C4 179°; C2-O3-C4-N5 1°; C8-C9-C10-O11 40°; C9-C10-O11-C12 72°; C9-C10-C13-C14 -178° | 13.5

## CC/C=C/[C@H]1C[C@H](C(F)(F)F)C[C@H](N(N)C(F)(F)F)[C@H]1OC

1: C1-C2-C3-C4 0°; C3-C4-C5-C6 18°; C6-C7-C8-F9 -61°; C12-C13-N14-N15 75°; C13-N14-N15-H37 -95°; C4 on C5 axial; C8 on C7 equatorial; N14 on C13 equatorial; O21 on C20 equatorial | 0.0
2: C1-C2-C3-C4 -117°; C3-C4-C5-C6 108°; C6-C7-C8-F9 -62°; C12-C13-N14-N15 79°; C13-N14-N15-H37 145°; C4 on C5 axial; C8 on C7 equatorial; N14 on C13 equatorial; O21 on C20 equatorial | 1.5
3: C1-C2-C3-C4 0°; C3-C4-C5-C6 5°; C6-C7-C8-F9 -66°; C12-C13-N14-N15 -74°; C13-N14-N15-H37 147° | 3.1
4: C1-C2-C3-C4 118°; C3-C4-C5-C6 -139°; C6-C7-C8-F9 -61°; C12-C13-N14-N15 78°; C13-N14-N15-H37 -96°; C4 on C5 axial; C8 on C7 equatorial; N14 on C13 equatorial; O21 on C20 equatorial | 4.1
5: C1-C2-C3-C4 1°; C3-C4-C5-C6 -121°; C6-C7-C8-F9 54°; C12-C13-N14-N15 -61°; C13-N14-N15-H37 94° | 4.5